Computed enthalpies of homolysis of COC(O)(C=O)CCCl (isolated molecules, 298.15 K, some bonds left out, machine-learned potential, ±2 kJ/mol)

| bond | radicals formed | enthalpy of homolysis (kJ/mol) |
| --- | --- | --- |
| C-H | COC(O)([CH]CCl)C=O + [H] | 417.9 |
| C-H | COC(O)(C=O)C[CH]Cl + [H] | 410.0 |
| C-H | [CH2]OC(O)(C=O)CCCl + [H] | 407.3 |
| C-H | COC(O)([C]=O)CCCl + [H] | 388.2 |
| C-C | [CH2]C(O)(C=O)OC + [CH2]Cl | 378.4 |
| C-O | CO[C](C=O)CCCl + [OH] | 362.7 |
| C-Cl | [CH2]CC(O)(C=O)OC + [Cl] | 354.1 |
| C-O | [CH3] + [O]C(O)(C=O)CCCl | 341.4 |
| C-C | CO[C](O)CCCl + [CH]=O | 336.1 |
| C-O | C[O] + O=C[C](O)CCCl | 296.5 |
| C-C | CO[C](O)C=O + [CH2]CCl | 288.4 |